**Reaction enthalpies from bond strengths (computed, gas phase, 298.15 K, bond dissociation enthalpies in kcal/mol, from a machine-learned potential, ±0.5 kcal/mol)**

C#CCC(C)CCN + BrBr -> C#CCC(Br)CCN + CBr
Broken: C-C in C#CCC(C)CCN 89.0, Br-Br in BrBr 46.0
Formed: C-Br in C#CCC(Br)CCN 71.4, C-Br in CBr 70.2
ΔH = 135.0 - 141.6 = -6.6 kcal/mol